Bonds broken and formed, calculated (gas phase, 298.15 K, bond dissociation enthalpies in kJ/mol, machine-learned potential, ±2 kJ/mol)

CC(C)c1conn1 + water, O → 2-propanol, CC(C)O + c1conn1
Broken: C-C in CC(C)c1conn1 469.2, O-H in water, O 496.4
Formed: C-O in 2-propanol, CC(C)O 398.9, C-H in c1conn1 511.1
ΔH = 965.6 - 910.0 = 55.6 kJ/mol